Calculated proton affinity by substituent (gas phase, 298.15 K, machine-learned potential, ±2 kJ/mol)

substituent: molecule; product; proton affinity (kJ/mol)
nitro: CC(C)(C)c1cc([N+](=O)[O-])ccn1; CC(C)(C)c1cc([N+](=O)[O-])cc[nH+]1; 909.4
cyano: CC(C)(C)c1cc(C#N)ccn1; CC(C)(C)c1cc(C#N)cc[nH+]1; 913.6
trifluoromethyl: CC(C)(C)c1cc(C(F)(F)F)ccn1; CC(C)(C)c1cc(C(F)(F)F)cc[nH+]1; 926.3
methylsulfonyl: CC(C)(C)c1cc(S(C)(=O)=O)ccn1; CC(C)(C)c1cc(S(C)(=O)=O)cc[nH+]1; 927.2
formyl: CC(C)(C)c1cc(C=O)ccn1; CC(C)(C)c1cc(C=O)cc[nH+]1; 936.0
carboxy: CC(C)(C)c1cc(C(=O)O)ccn1; CC(C)(C)c1cc(C(=O)O)cc[nH+]1; 942.9
fluoro: CC(C)(C)c1cc(F)ccn1; CC(C)(C)c1cc(F)cc[nH+]1; 944.2
chloro: CC(C)(C)c1cc(Cl)ccn1; CC(C)(C)c1cc(Cl)cc[nH+]1; 945.4
bromo: CC(C)(C)c1cc(Br)ccn1; CC(C)(C)c1cc(Br)cc[nH+]1; 946.4
acetyl: CC(=O)c1ccnc(C(C)(C)C)c1; CC(=O)c1cc[nH+]c(C(C)(C)C)c1; 948.3
carbamoyl: CC(C)(C)c1cc(C(N)=O)ccn1; CC(C)(C)c1cc(C(N)=O)cc[nH+]1; 949.4
methoxycarbonyl: COC(=O)c1ccnc(C(C)(C)C)c1; COC(=O)c1cc[nH+]c(C(C)(C)C)c1; 953.0
ethynyl: C#Cc1ccnc(C(C)(C)C)c1; C#Cc1cc[nH+]c(C(C)(C)C)c1; 957.4
H: 2-tert-butylpyridine, CC(C)(C)c1ccccn1; CC(C)(C)c1cccc[nH+]1; 960.0
mercapto: CC(C)(C)c1cc(S)ccn1; CC(C)(C)c1cc(S)cc[nH+]1; 965.8
acetoxy: CC(=O)Oc1ccnc(C(C)(C)C)c1; CC(=O)Oc1cc[nH+]c(C(C)(C)C)c1; 969.0
vinyl: C=Cc1ccnc(C(C)(C)C)c1; C=Cc1cc[nH+]c(C(C)(C)C)c1; 972.0
hydroxy: CC(C)(C)c1cc(O)ccn1; CC(C)(C)c1cc(O)cc[nH+]1; 972.3
methyl: Cc1ccnc(C(C)(C)C)c1; Cc1cc[nH+]c(C(C)(C)C)c1; 974.5
hydroxymethyl: CC(C)(C)c1cc(CO)ccn1; CC(C)(C)c1cc(CO)cc[nH+]1; 975.9
ethyl: CCc1ccnc(C(C)(C)C)c1; CCc1cc[nH+]c(C(C)(C)C)c1; 977.3
phenyl: CC(C)(C)c1cc(-c2ccccc2)ccn1; CC(C)(C)c1cc(-c2ccccc2)cc[nH+]1; 979.8
isopropyl: CC(C)c1ccnc(C(C)(C)C)c1; CC(C)c1cc[nH+]c(C(C)(C)C)c1; 979.9
methylthio: CSc1ccnc(C(C)(C)C)c1; CSc1cc[nH+]c(C(C)(C)C)c1; 980.5
aminomethyl: CC(C)(C)c1cc(CN)ccn1; CC(C)(C)c1cc(CN)cc[nH+]1; 981.9
tert-butyl: CC(C)(C)c1ccnc(C(C)(C)C)c1; CC(C)(C)c1cc[nH+]c(C(C)(C)C)c1; 983.2
benzyl: CC(C)(C)c1cc(Cc2ccccc2)ccn1; CC(C)(C)c1cc(Cc2ccccc2)cc[nH+]1; 984.5
cyclopropyl: CC(C)(C)c1cc(C2CC2)ccn1; CC(C)(C)c1cc(C2CC2)cc[nH+]1; 984.9
methoxy: COc1ccnc(C(C)(C)C)c1; COc1cc[nH+]c(C(C)(C)C)c1; 984.9
acetamido: CC(=O)Nc1ccnc(C(C)(C)C)c1; CC(=O)Nc1cc[nH+]c(C(C)(C)C)c1; 988.0
amino: CC(C)(C)c1cc(N)ccn1; CC(C)(C)c1cc(N)cc[nH+]1; 1003.8
dimethylamino: CN(C)c1ccnc(C(C)(C)C)c1; CN(C)c1cc[nH+]c(C(C)(C)C)c1; 1023.5